Calculated molecules in contact (isolated molecules, best geometry found, against the relaxed molecules far apart, ±0.1 kcal/mol):

| pair | energy gained on contact (kcal/mol) | closest contact |
| --- | --- | --- |
| bromide, [Br-] with 2-hydroxypyridine, Oc1ccccn1 | 12.9 | Br···H 2.15 Å |
| acetic acid, CC(=O)O with 2-pyridone, O=c1cccc[nH]1 | 19.0 | H···O 1.61 Å |
| Brc1cccs1 with thiophene, c1ccsc1 | 3.8 | H···C 2.74 Å |
| N#C[C@@H](O)Cl with water, O | 10.4 | H···O 1.80 Å |
| CP(C)[C@@H](O)Cl with formamide, NC=O | 6.9 | H···O 2.55 Å |
| FC/C=C/CBr with chloromethane, CCl | 4.6 | F···H 2.63 Å |
| S=C[C@@H]1CO1 with pyrrole, c1cc[nH]c1 | 6.1 | H···H 2.73 Å |
| CS/C=C/CBr with hydrogen sulfide, S | 4.7 | H···H 2.68 Å |